Acidities (computed, isolated molecules, 298.15 K, ±0.03 eV)

COC(=O)CC(C(=O)NCCN)S(C)(=O)=O:

ion formed: atom; deprotonation enthalpy (eV)
COC(=O)CC(C(=O)[N-]CCN)S(C)(=O)=O: N; 14.862
COC(=O)[CH-]C(C(=O)NCCN)S(C)(=O)=O: C; 14.992
[CH2-]S(=O)(=O)C(CC(=O)OC)C(=O)NCCN: C; 15.286

O=CCOC(=O)c1cccc(O)c1:

O=CCOC(=O)c1cccc([O-])c1: O; 14.675
O=C[CH-]OC(=O)c1cccc(O)c1: C; 15.226